Tautomeric equilibria (calculated, isolated molecules, 298.15 K, ±2 kJ/mol)

tautomer A: tautomer B; ΔH (A to B) (kJ/mol); ΔG (A to B) (kJ/mol); B at equilibrium (%)
COC1CN(C(C)=O)CCO1: C=C(O)N1CCOC(OC)C1; 104.5; 104.4; <1